Proton affinities of FC(F)(F)OC1OC1c1ccc(Cl)cc1, calculated (isolated molecules, 298.15 K, machine-learned potential, ±3 kJ/mol)

ion formed: atom, proton affinity (kJ/mol)
FC(F)(F)[OH+]C1OC1c1ccc(Cl)cc1: O, 699.5